## Bond lengths and angles, computed (isolated molecules, atoms numbered as in the SMILES, hydrogens last)

### OB(O)[C@H]1O[C@H]1[C@@H]1CO1

bond: length (Å)
O1-B2: 1.355
B2-O3: 1.359
B2-C4: 1.570
C4-O5: 1.460
O5-C6: 1.420
C6-C7: 1.486
C7-C8: 1.461
C8-O9: 1.430
C6-C4: 1.474
O9-C7: 1.427

angle: value (degrees)
O1-B2-O3: 121.0
O1-B2-C4: 119.4
O3-B2-C4: 119.6
B2-C4-O5: 113.5
B2-C4-C6: 121.8
O5-C4-C6: 57.9
C4-O5-C6: 61.5
O5-C6-C7: 116.4
O5-C6-C4: 60.5
C7-C6-C4: 122.7
C6-C7-C8: 119.9
C6-C7-O9: 114.4
C8-C7-O9: 59.3
C7-C8-O9: 59.1

### OB(O)[C@H]1O[C@@H]1[C@H]1CO1

bond: length (Å)
O1-B2: 1.355
B2-O3: 1.358
B2-C4: 1.569
C4-O5: 1.460
O5-C6: 1.420
C6-C7: 1.484
C7-C8: 1.461
C8-O9: 1.431
C6-C4: 1.473
O9-C7: 1.426

angle: value (degrees)
O1-B2-O3: 121.1
O1-B2-C4: 119.7
O3-B2-C4: 119.1
B2-C4-O5: 113.1
B2-C4-C6: 119.3
O5-C4-C6: 57.9
C4-O5-C6: 61.5
O5-C6-C7: 115.0
O5-C6-C4: 60.6
C7-C6-C4: 120.7
C6-C7-C8: 120.4
C6-C7-O9: 115.0
C8-C7-O9: 59.4
C7-C8-O9: 59.1

### OB(O)[C@H]1O[C@@H]1[C@@H]1CO1

bond: length (Å)
O1-B2: 1.357
B2-O3: 1.356
B2-C4: 1.568
C4-O5: 1.456
O5-C6: 1.421
C6-C7: 1.481
C7-C8: 1.461
C8-O9: 1.429
C6-C4: 1.474
O9-C7: 1.427

angle: value (degrees)
O1-B2-O3: 121.2
O1-B2-C4: 119.3
O3-B2-C4: 119.5
B2-C4-O5: 113.6
B2-C4-C6: 119.0
O5-C4-C6: 58.0
C4-O5-C6: 61.7
O5-C6-C7: 116.1
O5-C6-C4: 60.3
C7-C6-C4: 120.0
C6-C7-C8: 120.2
C6-C7-O9: 115.9
C8-C7-O9: 59.3
C7-C8-O9: 59.2

### OB(O)[C@H]1O[C@@H]1Cc1ccccc1

bond: length (Å)
O1-B2: 1.358
B2-O3: 1.357
B2-C4: 1.567
C4-O5: 1.461
O5-C6: 1.422
C6-C7: 1.505
C7-C8: 1.506
C8:C9: 1.393
C9:C10: 1.391
C10:C11: 1.390
C11:C12: 1.391
C12:C13: 1.390
C6-C4: 1.474
C13:C8: 1.395

angle: value (degrees)
O1-B2-O3: 121.0
O1-B2-C4: 118.9
O3-B2-C4: 120.0
B2-C4-O5: 112.8
B2-C4-C6: 119.2
O5-C4-C6: 58.0
C4-O5-C6: 61.5
O5-C6-C7: 115.8
O5-C6-C4: 60.6
C7-C6-C4: 121.7
C6-C7-C8: 111.2
C7-C8-C9: 120.8
C7-C8-C13: 120.3
C9-C8-C13: 118.8

### OB(O)[C@H]1O[C@H]1O

bond: length (Å)
O1-B2: 1.357
B2-O3: 1.354
B2-C4: 1.573
C4-O5: 1.474
O5-C6: 1.405
C6-O7: 1.378
C6-C4: 1.459

angle: value (degrees)
O1-B2-O3: 121.0
O1-B2-C4: 118.2
O3-B2-C4: 120.8
B2-C4-O5: 113.8
B2-C4-C6: 120.2
O5-C4-C6: 57.2
C4-O5-C6: 60.9
O5-C6-O7: 117.0
O5-C6-C4: 61.9
O7-C6-C4: 117.8

### OB(O)[C@H]1O[C@H]1Oc1ccccc1

bond: length (Å)
O1-B2: 1.353
B2-O3: 1.356
B2-C4: 1.574
C4-O5: 1.474
O5-C6: 1.404
C6-O7: 1.379
O7-C8: 1.377
C8:C9: 1.390
C9:C10: 1.393
C10:C11: 1.388
C11:C12: 1.393
C12:C13: 1.386
C6-C4: 1.459
C13:C8: 1.391

angle: value (degrees)
O1-B2-O3: 121.1
O1-B2-C4: 120.8
O3-B2-C4: 118.1
B2-C4-O5: 113.8
B2-C4-C6: 120.1
O5-C4-C6: 57.2
C4-O5-C6: 60.9
O5-C6-O7: 116.9
O5-C6-C4: 61.9
O7-C6-C4: 117.4
C6-O7-C8: 115.8
O7-C8-C9: 123.1
O7-C8-C13: 116.0
C9-C8-C13: 120.9